Calculated positions (nm), a relaxed molecule. Atoms in the order of the SMILES, hydrogens last

| atom | x (nm) | y (nm) | z (nm) |
| --- | --- | --- | --- |
| C1 | -0.0271 | -0.0144 | -0.1665 |
| C2 | -0.0136 | 0.0012 | -0.0335 |
| C3 | -0.1169 | 0.0660 | 0.0535 |
| C4 | 0.1068 | -0.0475 | 0.0272 |
| O5 | 0.1218 | -0.0337 | 0.1532 |
| O6 | 0.2362 | -0.0809 | 0.2075 |
| H7 | -0.1156 | 0.0201 | -0.2181 |
| H8 | 0.0501 | -0.0619 | -0.2254 |
| H9 | -0.0754 | 0.1526 | 0.1048 |
| H10 | -0.2019 | 0.0978 | -0.0062 |
| H11 | -0.1515 | -0.0031 | 0.1303 |
| H12 | 0.1873 | -0.0960 | -0.0265 |

Bonds of each atom but hydrogen, with their lengths:
C1: C2 0.1346, H7 0.1081, H8 0.1081
C2: C1 0.1346, C3 0.1498, C4 0.1434
C3: C2 0.1498, H9 0.1089, H10 0.1086, H11 0.1090
C4: C2 0.1434, O5 0.1276, H12 0.1082
O5: C4 0.1276, O6 0.1351
O6: O5 0.1351

Double bonds: C1=C2, C4=O5

C4=O5 E: C2 and O6 on opposite sides

SMILES: C=C(C)/C=[O+]/[O-]